Isomers, computed (gas phase, 298.15 K)

**C8H8N8O5 (±1.3 kJ/mol)**

isomer: ΔH relative to the lowest isomer listed (kJ/mol)
- O=C(/C=N\O)CO[C@@H](Oc1nnncc1O)c1nn[nH]n1: 11.1
- O=C(/C=N/O)CO[C@@H](Oc1nnncc1O)c1nn[nH]n1: 0.0

**C10H10O3 (±2 kJ/mol)**

- O=C(O)CCC(=O)c1ccccc1: 7.7
- O=C(O)C/C=C\Oc1ccccc1: 108.9
- CC(=O)OCC(=O)c1ccccc1: 54.7
- CCC(=O)c1cccc(C(=O)O)c1: 0.0
- CC(=O)c1ccc(CC(=O)O)cc1: 8.0
- O=C(O)c1cccc(/C=C/CO)c1: 74.0
- COC(=O)C=C=CCc1ccco1: 284.9
- C=CC(=O)OCOc1ccccc1: 146.2
- O=C(COc1ccccc1)[C@@H]1CO1: 268.5
- C=Cc1cccc(C(=O)OCO)c1: 87.4
- CC(=O)OC1=C[C@@H](c2ccco2)C1: 248.0
- C#CCC(=O)/C(=C/C=C)OC(C)=O: 328.7

**C7H15FSi (±0.8 kJ/mol)**

- C[Si](C)(C)[C@@H]1CC[C@H]1F: 0.0
- C[Si](C)(C)[C@@H]1CC[C@@H]1F: 4.2

**C12H15N3O2S (±1.2 kJ/mol)**

- NC(=O)Sc1cnccc1[C@@H](O)[C@]12CCN[C@H]1C2: 3.6
- NC(=O)Sc1cnccc1[C@@H](O)[C@@]12CCN[C@@H]1C2: 0.0

**C10H9ClN4O2 (±1.1 kJ/mol)**

- Cc1nnnc([C@@H](Cl)c2ccco2)c1/C=N\O: 2.2
- Cc1nnnc([C@@H](Cl)c2ccco2)c1/C=N/O: 0.0

**C13H15FO2 (±1.1 kJ/mol)**

- C=C[C@@H](O/C=C\CF)c1ccc(OC)cc1: 3.4
- C=C[C@@H](O/C=C/CF)c1ccc(OC)cc1: 0.0

**C5H7FO3 (±1.7 kJ/mol)**

- O=C(/C=C/C(O)O)CF: 108.0
- O=C(CO)C(=O)CCF: 85.2
- COC(=O)[C@@H](C=O)CF: 59.2
- O=C(/C=C(\O)CF)CO: 60.2
- CCC(=O)OC(=O)CF: 0.0
- CC(=O)CC(=O)OCF: 8.1

**C13H16F3N3O2 (±1.3 kJ/mol)**

- COC(=O)[C@@]1(C(F)(F)F)NCC[C@@H]1NCc1ccncc1: 4.3
- COC(=O)[C@@]1(C(F)(F)F)NCC[C@H]1NCc1ccncc1: 0.0